Conformers (computed, isolated molecules, atoms numbered as in the SMILES, hydrogens last, machine-learned potential, ±0.4 kJ/mol)

**C1CC[C@@]2(C[C@H]3CCOC3)CCCC[C@@H]2SC1**

conformer: shape | energy above the lowest (kJ/mol)
1: C3-C4-C5-C6 45°; C4-C5-C6-C7 74°; C3 on C4 equatorial; C5 on C4 axial; S16 on C15 equatorial | 0.0
2: C3-C4-C5-C6 66°; C4-C5-C6-C7 171°; C3 on C4 equatorial; C5 on C4 axial; S16 on C15 equatorial | 0.1
3: C3-C4-C5-C6 48°; C4-C5-C6-C7 72°; C3 on C4 equatorial; C5 on C4 axial; S16 on C15 equatorial | 0.1
4: C3-C4-C5-C6 -77°; C4-C5-C6-C7 74°; C3 on C4 equatorial; C5 on C4 axial; S16 on C15 equatorial | 4.6
5: C3-C4-C5-C6 74°; C4-C5-C6-C7 175°; C3 on C4 equatorial; C5 on C4 axial; S16 on C15 equatorial | 7.8

**C1CC[C@@]2(CCCc3nnns3)NNCCC[C@@H]2C1**

1: C3-C4-C5-C6 47°; C4-C5-C6-C7 172°; C5-C6-C7-C8 61°; C6-C7-C8-N9 -120°; C5 on C4 axial; N13 on C4 equatorial; C17 on C18 equatorial | 0.0
2: C3-C4-C5-C6 55°; C4-C5-C6-C7 -96°; C5-C6-C7-C8 -62°; C6-C7-C8-N9 -48°; C5 on C4 axial; N13 on C4 equatorial; C17 on C18 equatorial | 11.1
3: C3-C4-C5-C6 62°; C4-C5-C6-C7 176°; C5-C6-C7-C8 63°; C6-C7-C8-N9 57°; C5 on C4 axial; N13 on C4 equatorial; C17 on C18 equatorial | 12.3
4: C3-C4-C5-C6 55°; C4-C5-C6-C7 173°; C5-C6-C7-C8 180°; C6-C7-C8-N9 30°; C5 on C4 axial; N13 on C4 equatorial; C17 on C18 equatorial | 21.9
5: C3-C4-C5-C6 178°; C4-C5-C6-C7 174°; C5-C6-C7-C8 -64°; C6-C7-C8-N9 116°; C5 on C4 axial; N13 on C4 equatorial; C17 on C18 equatorial | 26.4